Enthalpies of homolysis of COC(=O)C1CCCC(CO)O1 (calculated, isolated molecules, 298.15 K, ±0.02 eV)

bond	radicals formed	enthalpy of homolysis (eV)
C-O	[CH3] + [O]C(=O)C1CCCC(CO)O1	3.808
C-O	C[O] + O=[C]C1CCCC(CO)O1	4.313
C-C	CO[C]=O + OCC1CCC[CH]O1	3.826
C-C	COC(=O)C1CCC[CH]O1 + [CH2]O	3.789
C-O	[CH2]C1CCCC(C(=O)OC)O1 + [OH]	4.204
C-H	[CH2]OC(=O)C1CCCC(CO)O1 + [H]	4.313
C-H	COC(=O)[C]1CCCC(CO)O1 + [H]	3.764
C-H	COC(=O)C1[CH]CCC(CO)O1 + [H]	4.349
C-H	COC(=O)C1C[CH]CC(CO)O1 + [H]	4.302
C-H	COC(=O)C1CC[CH]C(CO)O1 + [H]	4.370
C-H	COC(=O)C1CCC[C](CO)O1 + [H]	4.206
C-H	COC(=O)C1CCCC([CH]O)O1 + [H]	4.133
O-H	COC(=O)C1CCCC(C[O])O1 + [H]	4.639